Computed bond strengths (gas phase, 298.15 K, ±0.6 kcal/mol)

**COS(=O)(=O)c1cccc(-c2ccc(C)cc2)c1**

| bond | radicals formed | bond dissociation enthalpy (kcal/mol) |
| --- | --- | --- |
| O-S | C[O] + Cc1ccc(-c2cccc([S](=O)=O)c2)cc1 | 80.3 |
| C-O | [CH3] + Cc1ccc(-c2cccc(S([O])(=O)=O)c2)cc1 | 86.8 |
| C-H | [CH2]c1ccc(-c2cccc(S(=O)(=O)OC)c2)cc1 + [H] | 89.0 |
| C-S | CO[S](=O)=O + Cc1ccc(-c2c[c]ccc2)cc1 | 89.1 |
| C-H | [CH2]OS(=O)(=O)c1cccc(-c2ccc(C)cc2)c1 + [H] | 100.5 |
| C-C | COS(=O)(=O)c1cccc(-c2cc[c]cc2)c1 + [CH3] | 103.8 |
| C-H | COS(=O)(=O)c1cccc(-c2[c]cc(C)cc2)c1 + [H] | 112.3 |
| C-H | COS(=O)(=O)c1cccc(-c2c[c]c(C)cc2)c1 + [H] | 112.7 |
| C-H | COS(=O)(=O)c1cc[c]c(-c2ccc(C)cc2)c1 + [H] | 112.8 |
| C-H | COS(=O)(=O)c1c[c]cc(-c2ccc(C)cc2)c1 + [H] | 113.1 |
| C-H | COS(=O)(=O)c1[c]c(-c2ccc(C)cc2)ccc1 + [H] | 114.5 |
| C-H | COS(=O)(=O)c1[c]ccc(-c2ccc(C)cc2)c1 + [H] | 115.1 |
| C-C | COS(=O)(=O)c1c[c]ccc1 + Cc1cc[c]cc1 | 119.4 |

**CC(C)(C)c1cnccc1C(N)=O**

| bond | radicals formed | bond dissociation enthalpy (kcal/mol) |
| --- | --- | --- |
| C-C | [CH3] + C[C](C)c1cnccc1C(N)=O | 75.0 |
| C-C | C[C](C)C + NC(=O)c1[c]cncc1 | 92.9 |
| C-C | CC(C)(C)c1[c]ccnc1 + N[C]=O | 93.3 |
| C-N | CC(C)(C)c1cnccc1[C]=O + [NH2] | 96.5 |
| C-H | [CH2]C(C)(C)c1cnccc1C(N)=O + [H] | 100.7 |
| C-H | CC(C)(C)c1[c]nccc1C(N)=O + [H] | 105.0 |
| C-H | CC(C)(C)c1cn[c]cc1C(N)=O + [H] | 107.6 |
| C-H | CC(C)(C)c1cnc[c]c1C(N)=O + [H] | 112.4 |
| N-H | CC(C)(C)c1cnccc1C([NH])=O + [H] | 113.1 |

**NCNS(=O)(=O)CN**

| bond | radicals formed | bond dissociation enthalpy (kcal/mol) |
| --- | --- | --- |
| C-S | NCN[S](=O)=O + [CH2]N | 68.2 |
| N-S | [NH]CN + NC[S](=O)=O | 72.4 |
| C-N | [CH2]N + [NH]S(=O)(=O)CN | 84.6 |
| C-N | [NH2] + [CH2]NS(=O)(=O)CN | 84.6 |
| C-N | [CH2]S(=O)(=O)NCN + [NH2] | 90.6 |
| C-H | N[CH]S(=O)(=O)NCN + [H] | 91.0 |
| C-H | N[CH]NS(=O)(=O)CN + [H] | 92.9 |
| N-H | NC[N]S(=O)(=O)CN + [H] | 101.2 |
| N-H | [NH]CS(=O)(=O)NCN + [H] | 102.2 |
| N-H | [NH]CNS(=O)(=O)CN + [H] | 102.5 |

**CC(=O)Cc1cccc(C=CC2CC2)c1**

| bond | radicals formed | bond dissociation enthalpy (kcal/mol) |
| --- | --- | --- |
| C-C | C[C]=O + [CH2]c1cccc(C=CC2CC2)c1 | 71.5 |
| C-H | CC(=O)[CH]c1cccc(C=CC2CC2)c1 + [H] | 83.9 |
| C-C | [CH3] + O=[C]Cc1cccc(C=CC2CC2)c1 | 85.3 |
| C-H | CC(=O)Cc1cccc(C=C[C]2CC2)c1 + [H] | 90.1 |
| C-H | [CH2]C(=O)Cc1cccc(C=CC2CC2)c1 + [H] | 96.3 |
| C-C | [CH2]C(C)=O + [c]1cccc(C=CC2CC2)c1 | 97.0 |
| C-H | CC(=O)Cc1cccc([C]=CC2CC2)c1 + [H] | 103.5 |
| C-H | CC(=O)Cc1cccc(C=[C]C2CC2)c1 + [H] | 106.1 |
| C-H | CC(=O)Cc1cccc(C=CC2[CH]C2)c1 + [H] | 108.6 |
| C-C | [CH]=Cc1cccc(CC(C)=O)c1 + [CH]1CC1 | 110.4 |
| C-H | CC(=O)Cc1[c]c(C=CC2CC2)ccc1 + [H] | 111.9 |
| C-H | CC(=O)Cc1c[c]cc(C=CC2CC2)c1 + [H] | 112.6 |
| C-H | CC(=O)Cc1[c]ccc(C=CC2CC2)c1 + [H] | 113.1 |
| C-H | CC(=O)Cc1cc[c]c(C=CC2CC2)c1 + [H] | 113.2 |
| C-C | CC(=O)Cc1c[c]ccc1 + [CH]=CC1CC1 | 116.1 |

**CSc1ccc2cccc(C=O)c2c1**

| bond | radicals formed | bond dissociation enthalpy (kcal/mol) |
| --- | --- | --- |
| C-S | [CH3] + O=Cc1cccc2ccc([S])cc12 | 69.4 |
| C-S | C[S] + O=Cc1cccc2cc[c]cc12 | 88.1 |
| C-H | CSc1ccc2cccc([C]=O)c2c1 + [H] | 90.4 |
| C-H | [CH2]Sc1ccc2cccc(C=O)c2c1 + [H] | 94.8 |
| C-C | CSc1ccc2ccc[c]c2c1 + [CH]=O | 99.5 |
| C-H | CSc1[c]c2c(C=O)cccc2cc1 + [H] | 111.7 |
| C-H | CSc1ccc2[c]ccc(C=O)c2c1 + [H] | 113.0 |
| C-H | CSc1c[c]c2cccc(C=O)c2c1 + [H] | 113.1 |
| C-H | CSc1ccc2cc[c]c(C=O)c2c1 + [H] | 113.2 |
| C-H | CSc1[c]cc2cccc(C=O)c2c1 + [H] | 113.4 |
| C-H | CSc1ccc2c[c]cc(C=O)c2c1 + [H] | 113.4 |

**C#CCC(=O)OCS(C)(=O)=O**

| bond | radicals formed | bond dissociation enthalpy (kcal/mol) |
| --- | --- | --- |
| C-S | C#CCC(=O)O[CH2] + C[S](=O)=O | 66.9 |
| C-S | C#CCC(=O)OC[S](=O)=O + [CH3] | 71.8 |
| C-C | C#C[CH2] + CS(=O)(=O)CO[C]=O | 81.0 |
| C-H | C#C[CH]C(=O)OCS(C)(=O)=O + [H] | 85.5 |
| C-O | C#CCC([O])=O + [CH2]S(C)(=O)=O | 87.5 |
| C-O | C#CC[C]=O + CS(=O)(=O)C[O] | 99.2 |
| C-H | C#CCC(=O)O[CH]S(C)(=O)=O + [H] | 99.4 |
| C-H | C#CCC(=O)OCS([CH2])(=O)=O + [H] | 104.3 |
| C-C | [C]#C + [CH2]C(=O)OCS(C)(=O)=O | 118.3 |
| C-H | [C]#CCC(=O)OCS(C)(=O)=O + [H] | 134.1 |